**Bond strengths (calculated, isolated molecules, 298.15 K, machine-learned potential, ±2 kJ/mol)**

O=P(O)(O)C=CCS:

bond	radicals formed	bond dissociation enthalpy (kJ/mol)
O-P	O=[P](O)C=CCS + hydroxyl radical, [OH]	504
O-H	[O]P(=O)(O)C=CCS + hydrogen atom, [H]	480
C-H	O=P(O)(O)[C]=CCS + hydrogen atom, [H]	454
C-H	O=P(O)(O)C=[C]CS + hydrogen atom, [H]	449
C-P	O=[P](O)O + [CH]=CCS	428
C-C	[CH]=CP(=O)(O)O + [CH2]S	398
S-H	O=P(O)(O)C=CC[S] + hydrogen atom, [H]	367
C-H	O=P(O)(O)C=C[CH]S + hydrogen atom, [H]	339
C-S	[CH2]C=CP(=O)(O)O + sulfanyl radical, [SH]	251

O=S(=O)(O)OC=CCO:

bond	radicals formed	bond dissociation enthalpy (kJ/mol)
O-H	[O]S(=O)(=O)OC=CCO + hydrogen atom, [H]	475
C-H	O=S(=O)(O)O[C]=CCO + hydrogen atom, [H]	463
C-H	O=S(=O)(O)OC=[C]CO + hydrogen atom, [H]	461
O-H	[O]CC=COS(=O)(=O)O + hydrogen atom, [H]	450
C-C	[CH]=COS(=O)(=O)O + [CH2]O	436
C-O	[O]S(=O)(=O)O + [CH]=CCO	435
O-S	O=[S](=O)OC=CCO + hydroxyl radical, [OH]	401
C-H	O=S(=O)(O)OC=C[CH]O + hydrogen atom, [H]	353
C-O	[CH2]C=COS(=O)(=O)O + hydroxyl radical, [OH]	343
O-S	O=[S](=O)O + [O]C=CCO	258

O=[N+]([O-])C=CCC1CC1:

bond	radicals formed	bond dissociation enthalpy (kJ/mol)
C-H	O=[N+]([O-])[C]=CCC1CC1 + hydrogen atom, [H]	490
C-H	O=[N+]([O-])C=[C]CC1CC1 + hydrogen atom, [H]	459
C-H	O=[N+]([O-])C=CCC1[CH]C1 + hydrogen atom, [H]	457
C-H	O=[N+]([O-])C=CC[C]1CC1 + hydrogen atom, [H]	447
C-C	[CH]=C[N+](=O)[O-] + [CH2]C1CC1	429
C-C	[CH2]C=C[N+](=O)[O-] + [CH]1CC1	350
C-H	O=[N+]([O-])C=C[CH]C1CC1 + hydrogen atom, [H]	338
C-N	O=[N+][O-] + [CH]=CCC1CC1	305

O=[N+]([O-])C=CCc1cccs1:

bond	radicals formed	bond dissociation enthalpy (kJ/mol)
C-H	O=[N+]([O-])C=CCc1cc[c]s1 + hydrogen atom, [H]	493
C-H	O=[N+]([O-])[C]=CCc1cccs1 + hydrogen atom, [H]	492
C-H	O=[N+]([O-])C=CCc1c[c]cs1 + hydrogen atom, [H]	484
C-H	O=[N+]([O-])C=CCc1[c]ccs1 + hydrogen atom, [H]	483
C-H	O=[N+]([O-])C=[C]Cc1cccs1 + hydrogen atom, [H]	462
C-C	[CH2]C=C[N+](=O)[O-] + [c]1cccs1	386
C-C	[CH]=C[N+](=O)[O-] + [CH2]c1cccs1	375
C-H	O=[N+]([O-])C=C[CH]c1cccs1 + hydrogen atom, [H]	311
C-N	O=[N+][O-] + [CH]=CCc1cccs1	303

O=[N+]([O-])CC=CBr:

bond	radicals formed	bond dissociation enthalpy (kJ/mol)
C-H	O=[N+]([O-])C[C]=CBr + hydrogen atom, [H]	458
C-H	O=[N+]([O-])CC=[C]Br + hydrogen atom, [H]	457
C-C	[CH2][N+](=O)[O-] + [CH]=CBr	413
C-H	O=[N+]([O-])[CH]C=CBr + hydrogen atom, [H]	347
C-Br	[CH]=CC[N+](=O)[O-] + bromine atom, [Br]	335
C-N	O=[N+][O-] + [CH2]C=CBr	182

O=[N+]([O-])CC=CC(F)(F)F:

bond	radicals formed	bond dissociation enthalpy (kJ/mol)
C-F	O=[N+]([O-])CC=C[C](F)F + fluorine atom, [F]	479
C-H	O=[N+]([O-])CC=[C]C(F)(F)F + hydrogen atom, [H]	478
C-H	O=[N+]([O-])C[C]=CC(F)(F)F + hydrogen atom, [H]	467
C-C	[CH]=CC[N+](=O)[O-] + F[C](F)F	453
C-C	[CH2][N+](=O)[O-] + [CH]=CC(F)(F)F	421
C-H	O=[N+]([O-])[CH]C=CC(F)(F)F + hydrogen atom, [H]	356
C-N	O=[N+][O-] + [CH2]C=CC(F)(F)F	185

O=[N+]([O-])CC=CC1CC1:

bond	radicals formed	bond dissociation enthalpy (kJ/mol)
C-C	[CH]=CC[N+](=O)[O-] + [CH]1CC1	467
C-H	O=[N+]([O-])C[C]=CC1CC1 + hydrogen atom, [H]	465
C-H	O=[N+]([O-])CC=CC1[CH]C1 + hydrogen atom, [H]	456
C-H	O=[N+]([O-])CC=[C]C1CC1 + hydrogen atom, [H]	448
C-C	[CH2][N+](=O)[O-] + [CH]=CC1CC1	422
C-H	O=[N+]([O-])CC=C[C]1CC1 + hydrogen atom, [H]	397
C-H	O=[N+]([O-])[CH]C=CC1CC1 + hydrogen atom, [H]	342
C-N	O=[N+][O-] + [CH2]C=CC1CC1	187

O=[N+]([O-])CC=CCO:

bond	radicals formed	bond dissociation enthalpy (kJ/mol)
C-H	O=[N+]([O-])C[C]=CCO + hydrogen atom, [H]	456
C-H	O=[N+]([O-])CC=[C]CO + hydrogen atom, [H]	452
O-H	[O]CC=CC[N+](=O)[O-] + hydrogen atom, [H]	444
C-C	[CH2][N+](=O)[O-] + [CH]=CCO	424
C-C	[CH]=CC[N+](=O)[O-] + [CH2]O	414
C-H	O=[N+]([O-])[CH]C=CCO + hydrogen atom, [H]	355
C-O	[CH2]C=CC[N+](=O)[O-] + hydroxyl radical, [OH]	333
C-H	O=[N+]([O-])CC=C[CH]O + hydrogen atom, [H]	326
C-N	O=[N+][O-] + [CH2]C=CCO	194